A relaxed molecule: computed positions (Å); atoms in the order of the SMILES, hydrogens last

CC(=O)/C=C/C(=O)COC(F)(F)F

Bonds of each atom but hydrogen, with their lengths:
C1: C2 1.505, H14 1.085, H15 1.090, H16 1.089
C2: C1 1.505, O3 1.214, C4 1.486
O3: C2 1.214
C4: C2 1.486, C5 1.339, H17 1.083
C5: C4 1.339, C6 1.485, H18 1.079
C6: C5 1.485, O7 1.211, C8 1.517
O7: C6 1.211
C8: C6 1.517, O9 1.431, H19 1.088, H20 1.089
O9: C8 1.431, C10 1.343
C10: O9 1.343, F11 1.318, F12 1.336, F13 1.334
F11: C10 1.318
F12: C10 1.336
F13: C10 1.334

Double bonds: C2=O3, C4=C5, C6=O7

20
CC(=O)/C=C/C(=O)COC(F)(F)F
C 1.606 -1.968 -1.941
C 2.597 -1.084 -1.232
O 3.790 -1.162 -1.442
C 2.103 -0.088 -0.246
C 0.811 0.085 0.062
C 0.420 1.105 1.068
O 1.223 1.791 1.660
C -1.048 1.294 1.402
O -1.855 0.547 0.486
C -3.179 0.653 0.686
F -3.791 -0.076 -0.226
F -3.608 1.914 0.581
F -3.544 0.219 1.894
H 2.145 -2.628 -2.613
H 0.896 -1.366 -2.509
H 1.037 -2.558 -1.224
H 2.863 0.517 0.232
H 0.030 -0.499 -0.400
H -1.281 2.355 1.340
H -1.215 0.947 2.421